Bond dissociation enthalpy by substituent (computed, gas phase, 298.15 K, ±1.9 kJ/mol):

substituent,molecule,product,bond dissociation enthalpy (kJ/mol)
isopropyl,CC(C)CCN=[N+]=[N-],CC(C)C[CH]N=[N+]=[N-] + [H],376
nitro,[N-]=[N+]=NCC[N+](=O)[O-],[N-]=[N+]=N[CH]C[N+](=O)[O-] + [H],379
cyano,N#CCCN=[N+]=[N-],N#CC[CH]N=[N+]=[N-] + [H],385
acetyl,CC(=O)CCN=[N+]=[N-],CC(=O)C[CH]N=[N+]=[N-] + [H],383
H,CCN=[N+]=[N-],C[CH]N=[N+]=[N-] + [H],377
acetamido,CC(=O)NCCN=[N+]=[N-],CC(=O)NC[CH]N=[N+]=[N-] + [H],387
fluoro,[N-]=[N+]=NCCF,[N-]=[N+]=N[CH]CF + [H],381
aminomethyl,[N-]=[N+]=NCCCN,[N-]=[N+]=N[CH]CCN + [H],382